## Tautomeric equilibria (computed, gas phase, 298.15 K, machine-learned potential, ±2 kJ/mol)

tautomer A,tautomer B,ΔH (A to B) (kJ/mol),ΔG (A to B) (kJ/mol),B at equilibrium (%)
CC(=O)CCNC(=O)CCCO,C=C(O)CCNC(=O)CCCO,52.9,56.0,<1
CC(=O)CCNC(=O)CCCO,C=C(O)CCN=C(O)CCCO,110.6,114.5,<1
CC(=O)CCNC(=O)CCCO,CC(O)=CCN=C(O)CCCO,101.5,104.1,<1
CC(=O)CCNC(=O)CCCO,CC(O)=CCNC(=O)CCCO,31.2,33.6,<1
CC(=O)CCNC(=O)Cc1ccco1,CC(=O)CCN=C(O)Cc1ccco1,65.3,65.4,<1
CC(=O)CCNC(=O)Cc1ccco1,C=C(O)CCNC(=O)Cc1ccco1,53.7,55.1,<1
CC(=O)CCNC(=O)Cc1ccco1,C=C(O)CCN=C(O)Cc1ccco1,107.8,111.3,<1
CC(=O)CCNC(=O)Cc1ccco1,CC(O)=CCNC(=O)Cc1ccco1,52.6,52.4,<1
CC(=O)CCNC(C)=O,CC(=O)CCN=C(C)O,52.4,58.6,<1
CC(=O)CCNC(C)=O,C=C(O)CCN=C(C)O,103.1,109.0,<1
CC(=O)CCNC(C)=O,C=C(O)NCCC(C)=O,112.6,117.5,<1
CC(=O)CCNC(C)=O,C=C(O)CCNC(=C)O,158.0,163.8,<1
CC(=O)CNC(=O)CBr,CC(O)=CNC(O)=CBr,127.7,133.4,<1
CC(=O)CNC(=O)CBr,CC(O)=CN=C(O)CBr,74.9,80.8,<1
CC(=O)CNC(=O)CBr,CC(O)=CNC(=O)CBr,28.3,35.7,<1
CC(=O)CNC(=O)CBr,C=C(O)CN=C(O)CBr,112.1,117.5,<1
CC(=O)CNC(=O)CC(=O)O,CC(O)=CNC(O)=CC(=O)O,65.7,71.9,<1
CC(=O)CNC(=O)CC(=O)O,C=C(O)CN=C(O)C=C(O)O,158.1,166.1,<1
CC(=O)CNC(=O)CC(=O)O,CC(=O)CNC(O)=CC(=O)O,30.0,32.4,<1
CC(=O)CNC(=O)CC(=O)O,CC(O)=CN=C(O)CC(=O)O,88.1,90.9,<1
CC(=O)CNC(=O)CC(C)(C)C,C=C(O)CNC(O)=CC(C)(C)C,163.7,169.7,<1
CC(=O)CNC(=O)CC(C)(C)C,C=C(O)CNC(=O)CC(C)(C)C,41.1,48.4,<1
CC(=O)CNC(=O)CC(C)(C)C,CC(O)=CNC(O)=CC(C)(C)C,145.6,148.5,<1
CC(=O)CNC(=O)CC(C)(C)C,C=C(O)CN=C(O)CC(C)(C)C,106.3,113.5,<1
CC(=O)CNC(=O)CC(C)=O,C=C(O)CNC(=O)C=C(C)O,34.5,43.1,<1
CC(=O)CNC(=O)CC(C)=O,C=C(O)CC(=O)NCC(C)=O,37.1,39.1,<1
CC(=O)CNC(=O)CC(C)=O,C=C(O)CC(=O)NC=C(C)O,70.8,79.2,<1
CC(=O)CNC(=O)CC(F)(F)F,CC(=O)CN=C(O)CC(F)(F)F,58.4,64.2,<1
CC(=O)CNC(=O)CC(F)(F)F,CC(O)=CN=C(O)CC(F)(F)F,73.6,78.9,<1
CC(=O)CNC(=O)CC(F)(F)F,C=C(O)CN=C(O)CC(F)(F)F,110.4,116.1,<1
CC(=O)CNC(=O)CC(F)(F)F,CC(=O)CNC(O)=CC(F)(F)F,85.7,86.7,<1